**Calculated bonds broken and formed (gas phase, 298.15 K, bond dissociation enthalpies in kcal/mol, ±0.4 kcal/mol)**

COC(O)CCCl + [H][H] → O + COCCCCl: ΔH -11.0 kcal/mol
  broken: O-C in COC(O)CCCl 99.0, H-H in [H][H] 104.1
  formed: O-H in O 118.6, C-H in COCCCCl 95.5

COC(O)CN + Cl → NCC(O)OCCl + [H][H]: ΔH 14.4 kcal/mol
  broken: C-H in COC(O)CN 96.9, Cl-H in Cl 103.0
  formed: C-Cl in NCC(O)OCCl 81.4, H-H in [H][H] 104.1

COC(O)CS(C)(=O)=O + OO → CS(=O)(=O)CC(O)OO + CO: ΔH 0.9 kcal/mol
  broken: O-C in COC(O)CS(C)(=O)=O 87.3, O-O in OO 50.1
  formed: O-O in CS(=O)(=O)CC(O)OO 44.7, C-O in CO 91.8